Bonds broken and formed, computed (gas phase, 298.15 K, bond dissociation enthalpies in kJ/mol, from a machine-learned potential, ±2 kJ/mol):

C#CC=CCC(C)=O + C -> CC#CC=CCC(C)=O + [H][H]; broken C-H in C#CC=CCC(C)=O 544.3, C-H in C 438.0; formed C-C in CC#CC=CCC(C)=O 514.0, H-H in [H][H] 435.4; ΔH 982.3 - 949.4 = 32.9 kJ/mol

C#CC=CCC1CC1 + CCl -> C#CC=CCC + ClC1CC1; broken C-C in C#CC=CCC1CC1 335.6, C-Cl in CCl 349.7; formed C-C in C#CC=CCC 298.5, C-Cl in ClC1CC1 383.8; ΔH 685.3 - 682.3 = 3.0 kJ/mol